# Conformers (calculated, gas phase, atoms numbered as in the SMILES, hydrogens last, ±0.1 kcal/mol)

## FC(F)[C@@H]1C[C@@H]1/C=C/C(F)(F)F

{"conformer": "1", "shape": "F1-C2-C4-C5 156°; C5-C6-C7-C8 22°; C7-C8-C9-F10 119°", "relative_energy_kcal_per_mol": 0.00}
{"conformer": "2", "shape": "F1-C2-C4-C5 159°; C5-C6-C7-C8 -115°; C7-C8-C9-F10 0°", "relative_energy_kcal_per_mol": 1.09}
{"conformer": "3", "shape": "F1-C2-C4-C5 144°; C5-C6-C7-C8 32°; C7-C8-C9-F10 -122°", "relative_energy_kcal_per_mol": 1.56}
{"conformer": "4", "shape": "F1-C2-C4-C5 148°; C5-C6-C7-C8 -146°; C7-C8-C9-F10 2°", "relative_energy_kcal_per_mol": 2.67}

## FC(F)[C@@H]1C[C@@H]1/C=C\C(F)(F)F

{"conformer": "1", "shape": "F1-C2-C4-C5 20°; C5-C6-C7-C8 152°; C7-C8-C9-F10 -8°", "relative_energy_kcal_per_mol": 0.00}
{"conformer": "2", "shape": "F1-C2-C4-C5 -92°; C5-C6-C7-C8 50°; C7-C8-C9-F10 155°", "relative_energy_kcal_per_mol": 0.71}
{"conformer": "3", "shape": "F1-C2-C4-C5 31°; C5-C6-C7-C8 80°; C7-C8-C9-F10 19°", "relative_energy_kcal_per_mol": 2.46}

## FC(F)[C@@H]1C[C@H]1/C=C/C(F)(F)F

{"conformer": "1", "shape": "F1-C2-C4-C5 34°; C5-C6-C7-C8 -20°; C7-C8-C9-F10 -119°", "relative_energy_kcal_per_mol": 0.00}
{"conformer": "2", "shape": "F1-C2-C4-C5 36°; C5-C6-C7-C8 91°; C7-C8-C9-F10 -1°", "relative_energy_kcal_per_mol": 0.27}
{"conformer": "3", "shape": "F1-C2-C4-C5 34°; C5-C6-C7-C8 29°; C7-C8-C9-F10 1°", "relative_energy_kcal_per_mol": 0.53}